**Bonds broken and formed, calculated (gas phase, 298.15 K, bond dissociation enthalpies in kJ/mol, from a machine-learned potential, ±2 kJ/mol)**

CC(=O)OCC(C)C(N)=O + chloromethane, CCl → CC(=O)OCC(C)(C)C(N)=O + hydrogen chloride, Cl; broken C-H in CC(=O)OCC(C)C(N)=O 383.0, C-Cl in chloromethane, CCl 349.7; formed C-C in CC(=O)OCC(C)(C)C(N)=O 339.3, H-Cl in hydrogen chloride, Cl 431.1; ΔH 732.7 - 770.4 = -37.7 kJ/mol